**Proton affinities, calculated (gas phase, 298.15 K, ±2 kJ/mol)**

CC(=O)NC1C=CCCC1C(C)C:

ion formed: atom | proton affinity (kJ/mol)
CC(=[OH+])NC1C=CCCC1C(C)C: O | 916.9

CC(=O)NC1C=CCCC1C=O:

CC(=[OH+])NC1C=CCCC1C=O: O | 937.4